## Geometry, computed (gas phase, Å, at the energy minimum)

22
C9H9ClN2O
H 0.9126 -0.1271 -1.0977
C -1.8533 -0.0686 -0.5276
C -0.4532 3.3889 -0.6519
H -0.0568 -1.0479 1.7871
H -2.8950 0.2411 -0.5898
C -1.3489 2.3331 -0.5541
C 0.0343 -2.0231 1.3073
N -1.6492 -1.2999 -0.2933
H 1.6514 -2.8511 2.4655
C 1.2915 1.9751 -1.0257
O 0.1634 -2.4647 -1.0526
H -0.7963 4.4092 -0.5436
C 0.4810 0.8491 -0.9438
Cl 2.6542 -1.3473 0.9829
H -0.6682 -2.6915 1.8117
H 2.3497 1.8620 -1.2196
C -0.4127 -1.9244 -0.1382
H -2.3974 2.5237 -0.3681
H 1.5832 -3.4198 0.7794
C -0.8776 1.0273 -0.6874
C 1.4350 -2.5721 1.4399
N 0.8521 3.2279 -0.8806
SMILES: O=C(CCCl)/N=C\c1ccncc1